Calculated tautomers (isolated molecules, 298.15 K, ±1.9 kJ/mol)

tautomer A: tautomer B, ΔH (A to B) (kJ/mol), ΔG (A to B) (kJ/mol)
CC=C(O)N(C)CC1CC1: CCC(=O)N(C)CC1CC1, -101, -103